Geometry (computed, gas phase, Å, at the energy minimum)

29
C11H11N3O4
H -0.3093 2.8366 3.4708
N 0.4436 -1.8680 -5.7321
C -0.1686 -0.5503 0.6731
N -0.5440 -1.2383 -5.3023
O -1.3247 -2.0481 3.7504
O 1.4120 -1.9673 -4.6272
H 0.4248 0.4823 3.4704
H 0.3574 2.5824 -0.4869
C -0.1957 0.8548 0.6434
H -1.0266 -2.4028 1.4818
H 1.4002 1.3214 -2.3466
C -0.3876 -0.8711 -3.9915
C 0.8358 -1.3456 -3.6220
C 0.9571 0.8070 -1.5061
H -1.5755 1.1455 2.2563
H 0.3951 -2.3384 -0.4037
C 0.2157 2.2482 2.7114
H -1.3056 2.5609 1.2504
H 0.9080 2.9147 2.1960
C -0.7129 -1.3949 1.7445
O 1.5338 -1.3162 -2.4915
C 0.3854 -1.2569 -0.4029
C 0.3749 1.5009 -0.4557
H -1.1264 -0.3228 -3.4422
O 1.0007 1.2386 3.3056
N -0.7863 -1.0275 2.9659
C -0.8132 1.7062 1.7189
H -1.3109 -1.6748 4.6352
C 0.9428 -0.5767 -1.4634

Structure: OCCc1ccc(Oc2cnno2)cc1/C=N/O

29
C11H11N3O4
H -1.4618 -2.8638 -0.3607
C -0.9659 1.4980 0.9139
O 2.7969 2.5463 0.3541
C -1.9052 1.0118 0.0159
H 2.0845 0.8692 2.1983
H 0.0630 -1.2133 -1.6154
H 1.2008 3.5933 1.1703
C 2.0920 -0.5032 0.0071
H 1.8545 -3.4669 -0.1942
C -2.2019 -2.7961 -1.1333
N -2.8604 -3.8861 -1.6403
O -2.4635 -0.4140 -1.7978
H -1.2612 2.2569 1.6269
C 0.7112 0.0202 0.0235
N 2.4724 -1.7214 -0.0890
C 0.3437 1.0177 0.9381
C -0.2215 -0.4586 -0.8990
C -1.5120 0.0320 -0.8789
C 1.9688 2.8710 1.4619
H 3.1529 3.3561 -0.0135
O -3.5734 -2.1156 -2.7143
H -2.9235 1.3711 0.0057
O 1.3994 -2.6221 -0.1717
C 1.3090 1.5909 1.9435
C -2.6798 -1.7249 -1.8290
H 2.5623 3.3026 2.2718
H 2.9091 0.2004 0.0897
H 0.7686 1.8178 2.8637
N -3.6589 -3.5692 -2.5471

Structure: OCCc1ccc(Oc2cnno2)cc1/C=N\O